Computed geometry and vibrations (gas phase, Å, at the energy minimum)

C=C[C@]1(C#N)C[C@H]2[C@@H](CCC[C@@H]2C#CC(C)C)CO1, C17H23NO

Frequencies (harmonic, cm-1): 8, 31, 36, 68, 74, 89, 132, 142, 153, 181, 190, 230, 234, 244, 270, 293, 305, 328, 335, 349, 369, 399, 408, 459, 468, 499, 506, 525, 531, 560, 576, 592, 647, 680, 731, 746, 816, 859, 871, 891, 917, 935, 936, 961, 966, 976, 983, 999, 1011, 1039, 1047, 1077, 1088, 1099, 1115, 1128, 1130, 1142, 1145, 1163, 1169, 1184, 1207, 1222, 1234, 1264, 1278, 1293, 1307, 1318, 1322, 1328, 1336, 1338, 1361, 1363, 1377, 1385, 1391, 1396, 1402, 1406, 1418, 1421, 1457, 1479, 1490, 1493, 1495, 1496, 1503, 1507, 1511, 1518, 1696, 2282, 2301, 2991, 2994, 3002, 3009, 3018, 3023, 3034, 3034, 3036, 3037, 3040, 3068, 3082, 3090, 3103, 3110, 3114, 3119, 3125, 3128, 3153, 3177, 3248
Zero-point energy: 229.3 kcal/mol
Entropy at 298.15 K (vibrations below 60 cm^-1 counted as 60): 590.2 J/(mol K)
Rotational constants (GHz): 0.422, 0.278, 0.189

42
C17H23NO
H 0.31 -2.07 3.49
C 1.51 -4.21 2.21
H -1.83 2.45 -1.83
C -2.22 1.99 0.66
H 1.94 0.21 -3.55
C 0.49 -2.47 0.79
C 0.23 -3.46 1.84
H 0.50 3.64 1.89
H -1.31 -2.27 2.81
H -2.24 2.82 3.01
H -0.28 -1.64 -2.55
C 0.91 -0.15 -3.57
H -1.07 0.18 -0.97
C 0.71 -1.64 -0.05
C 0.91 -0.62 -1.08
H -0.49 -4.19 1.44
H 1.18 2.00 -1.88
C 0.11 1.21 0.49
H 2.24 -3.52 2.62
H -0.61 3.60 -2.41
H 1.30 -4.97 2.97
H -0.62 -3.54 3.83
C 0.73 -1.21 -2.48
H 1.13 1.56 0.63
H 0.13 1.79 -4.11
C -0.04 1.03 -3.35
H -0.93 3.81 3.86
H -0.11 0.50 1.29
C -0.79 2.78 -1.71
C -0.05 0.57 -0.88
H 1.93 -0.23 -1.00
C 0.16 1.62 -1.96
C -0.81 2.43 0.65
H 1.43 -2.03 -2.62
N -3.32 1.62 0.64
C -0.48 3.18 1.91
O -0.61 3.35 -0.42
H 1.94 -4.70 1.34
H -1.07 0.69 -3.46
C -1.26 3.27 2.98
H 0.74 -0.59 -4.55
C -0.39 -2.79 3.07

C=CC/C=C/O[C@H](C=C)COC, C10H16O2

Frequencies (harmonic, cm-1): 35, 46, 60, 84, 91, 112, 128, 136, 196, 221, 238, 283, 314, 327, 393, 398, 414, 476, 599, 632, 692, 706, 813, 846, 894, 934, 944, 944, 960, 980, 1013, 1019, 1021, 1073, 1087, 1127, 1135, 1151, 1183, 1191, 1215, 1241, 1248, 1262, 1299, 1311, 1319, 1340, 1345, 1378, 1382, 1424, 1451, 1456, 1482, 1482, 1500, 1513, 1530, 1689, 1694, 1710, 2992, 3000, 3021, 3024, 3043, 3056, 3068, 3141, 3143, 3152, 3156, 3182, 3186, 3188, 3235, 3249
Zero-point energy: 151.5 kcal/mol
Entropy at 298.15 K (vibrations below 60 cm^-1 counted as 60): 502.2 J/(mol K)
Rotational constants (GHz): 2.057, 0.342, 0.329

28
C10H16O2
H -3.47 -1.53 1.37
C -0.93 -0.44 -2.05
H -1.63 -0.16 3.41
H -3.89 0.64 3.49
C 1.02 0.19 -0.61
C -1.76 -0.85 2.58
O 0.94 -1.12 -0.05
H -1.66 -0.19 -2.82
C 3.86 1.74 -2.30
C -4.14 -0.06 2.69
H 4.66 1.55 -1.58
H -1.48 -1.85 2.94
H 3.15 0.04 -0.44
H -1.01 0.50 0.99
H 0.19 -2.31 1.37
C 0.06 -1.32 0.96
H 2.51 -0.47 -2.02
H -0.01 1.45 -2.07
C -0.04 0.45 -1.64
H -5.16 -0.09 2.35
H 3.92 2.76 -2.66
C -3.21 -0.85 2.17
C -0.86 -0.47 1.44
H 0.95 0.93 0.19
H -0.97 -1.43 -1.63
C 2.41 0.27 -1.21
H 3.98 1.05 -3.15
O 2.59 1.58 -1.71

CC[C@H](C)C1CC1, C7H14

Frequencies (harmonic, cm-1): 85, 97, 173, 213, 219, 290, 301, 405, 450, 470, 758, 785, 823, 831, 868, 944, 956, 970, 1008, 1023, 1048, 1069, 1073, 1138, 1168, 1189, 1202, 1225, 1228, 1289, 1310, 1354, 1383, 1411, 1416, 1432, 1473, 1491, 1503, 1505, 1511, 1518, 1520, 2994, 3019, 3029, 3036, 3062, 3101, 3107, 3114, 3122, 3137, 3138, 3144, 3224, 3237
Zero-point energy: 122.3 kcal/mol
Entropy at 298.15 K (vibrations below 60 cm^-1 counted as 60): 371.6 J/(mol K)
Rotational constants (GHz): 4.676, 1.601, 1.312

21
C7H14
H -2.62 -1.42 1.85
C -0.74 1.60 -0.19
H -1.39 -0.36 2.52
H -1.34 1.98 0.64
H 2.53 1.08 -0.27
C 2.01 -1.04 -0.70
H 0.34 -0.31 -1.94
H -1.40 1.50 -1.06
H -2.64 0.30 1.47
H 0.54 0.40 1.03
C -0.08 0.27 0.13
C -1.10 -0.83 0.42
C -1.99 -0.56 1.63
H -0.56 -1.77 0.57
H 2.65 0.62 -2.03
H 2.17 -1.32 0.33
H -1.72 -0.97 -0.47
C 2.23 0.41 -1.06
H 0.01 2.36 -0.44
C 0.84 -0.15 -0.99
H 2.28 -1.79 -1.42